Reaction energies, calculated (isolated molecules, 298.15 K, from a machine-learned potential, ±0.5 kcal/mol):

reaction	heat of reaction (kcal/mol)
O=[N+]([O-])Cc1cccs1 + chlorine, ClCl → O=[N+]([O-])Cc1cc(Cl)cs1 + hydrogen chloride, Cl	-26.9
O=[N+]([O-])Cc1cccs1 + chlorine, ClCl → O=[N+]([O-])Cc1ccc(Cl)s1 + hydrogen chloride, Cl	-24.9
O=[N+]([O-])Cc1cccs1 + 3 hydrogen, [H][H] → 2-aminomethylthiophene, NCc1cccs1 + 2 water, O	-104.9
O=[N+]([O-])Cc1cccs1 + chlorine, ClCl → O=[N+]([O-])C(Cl)c1cccs1 + hydrogen chloride, Cl	-23.8
[O-][O+]=CCCO + methane, C → C=[O+][O-] + 1-propanol, CCCO	12.9
[O-][O+]=CCCO + chlorine, ClCl → [O-][O+]=CC(Cl)CO + hydrogen chloride, Cl	-25.9
[O-][O+]=CCCO + methane, C → CC=[O+][O-] + ethanol, CCO	1.9
[O-][O+]=CCCO → C=CC=[O+][O-] + water, O	6.4